Bond strengths (computed, isolated molecules, 298.15 K, ±2 kJ/mol)

**O=C=C(Cl)Cc1ccc(Cl)cc1**

bond	radicals formed	bond dissociation enthalpy (kJ/mol)
C-H	O=C=C(Cl)Cc1c[c]c(Cl)cc1 + [H]	479
C-H	O=C=C(Cl)Cc1[c]cc(Cl)cc1 + [H]	473
C-Cl	O=C=C(Cl)Cc1cc[c]cc1 + [Cl]	406
C-C	[CH2]C(Cl)=C=O + Clc1cc[c]cc1	385
C-H	O=C=C(Cl)[CH]c1ccc(Cl)cc1 + [H]	348
C-C	O=C=[C]Cl + [CH2]c1ccc(Cl)cc1	328
C-Cl	O=C=[C]Cc1ccc(Cl)cc1 + [Cl]	327

**CC(C)c1cc(C(=O)O)on1**

bond	radicals formed	bond dissociation enthalpy (kJ/mol)
C-H	CC(C)c1[c]c(C(=O)O)on1 + [H]	510
O-H	CC(C)c1cc(C([O])=O)on1 + [H]	466
C-O	CC(C)c1cc([C]=O)on1 + [OH]	459
C-C	C[CH]C + O=C(O)c1c[c]no1	455
C-C	CC(C)c1c[c]on1 + O=[C]O	453
C-H	[CH2]C(C)c1cc(C(=O)O)on1 + [H]	428
C-H	C[C](C)c1cc(C(=O)O)on1 + [H]	368
C-C	[CH3] + C[CH]c1cc(C(=O)O)on1	336

**C=CC(SC)SC=CF**

bond	radicals formed	bond dissociation enthalpy (kJ/mol)
C-F	[CH]=CSC(C=C)SC + [F]	514
C-H	C=CC(SC)SC=[C]F + [H]	472
C-H	[CH]=CC(SC)SC=CF + [H]	467
C-H	C=[C]C(SC)SC=CF + [H]	454
C-H	C=CC(SC)S[C]=CF + [H]	435
C-H	[CH2]SC(C=C)SC=CF + [H]	397
C-C	[CH]=C + CS[CH]SC=CF	379
C-S	C=CC([S])SC + [CH]=CF	362
C-H	C=C[C](SC)SC=CF + [H]	329
C-S	C=CC([S])SC=CF + [CH3]	305
C-S	C=C[CH]SC=CF + C[S]	232
C-S	C=C[CH]SC + FC=C[S]	196

**C=C(C)CC(C=O)=NC**

bond	radicals formed	bond dissociation enthalpy (kJ/mol)
C-H	[CH]=C(C)CC(C=O)=NC + [H]	470
C-C	C=[C]CC(C=O)=NC + [CH3]	417
C-H	C=C(C)CC([C]=O)=NC + [H]	380
C-H	[CH2]C(=C)CC(C=O)=NC + [H]	372
C-C	C=[C]C + [CH2]C(C=O)=NC	369
C-H	C=C(C)[CH]C(C=O)=NC + [H]	361
C-H	[CH2]N=C(C=O)CC(=C)C + [H]	350
C-C	C=C(C)C[C]=NC + [CH]=O	341
C-C	[CH2]C(=C)C + CN=[C]C=O	315
C-N	C=C(C)CC(=[N])C=O + [CH3]	314

**COCC(CO)C[Si](C)(C)C**

bond	radicals formed	bond dissociation enthalpy (kJ/mol)
O-H	COCC(C[O])C[Si](C)(C)C + [H]	436
C-H	[CH2][Si](C)(C)CC(CO)COC + [H]	418
C-H	COCC([CH][Si](C)(C)C)CO + [H]	406
C-H	[CH2]OCC(CO)C[Si](C)(C)C + [H]	401
C-H	CO[CH]C(CO)C[Si](C)(C)C + [H]	398
C-O	[CH2]C(COC)C[Si](C)(C)C + [OH]	397
C-H	COC[C](CO)C[Si](C)(C)C + [H]	394
C-H	COCC([CH]O)C[Si](C)(C)C + [H]	390
C-Si	COCC(CO)C[Si](C)C + [CH3]	382
C-Si	[CH2]C(CO)COC + C[Si](C)C	371
C-O	C[O] + [CH2]C(CO)C[Si](C)(C)C	363
C-C	COC[CH]CO + [CH2][Si](C)(C)C	360
C-O	[CH3] + C[Si](C)(C)CC(C[O])CO	352
C-C	[CH2]OC + C[Si](C)(C)C[CH]CO	350
C-C	COC[CH]C[Si](C)(C)C + [CH2]O	350

**CCC(=N)O**

bond	radicals formed	bond dissociation enthalpy (kJ/mol)
C-O	CC[C]=N + [OH]	448
C-H	[CH2]CC(=N)O + [H]	423
O-H	CCC(=N)[O] + [H]	418
N-H	CCC(=[N])O + [H]	412
C-C	[CH2]C + N=[C]O	396
C-H	C[CH]C(=N)O + [H]	383
C-C	[CH3] + [CH2]C(=N)O	348

**O=C(Cl)C=CC(O)c1cccs1**

bond	radicals formed	bond dissociation enthalpy (kJ/mol)
C-H	O=C(Cl)C=CC(O)c1cc[c]s1 + [H]	492
C-H	O=C(Cl)C=CC(O)c1c[c]cs1 + [H]	485
C-H	O=C(Cl)C=CC(O)c1[c]ccs1 + [H]	484
C-H	O=C(Cl)[C]=CC(O)c1cccs1 + [H]	476
C-H	O=C(Cl)C=[C]C(O)c1cccs1 + [H]	463
O-H	[O]C(C=CC(=O)Cl)c1cccs1 + [H]	452
C-C	O=[C]Cl + [CH]=CC(O)c1cccs1	419
C-C	[CH]=CC(=O)Cl + O[CH]c1cccs1	363
C-C	O=C(Cl)C=C[CH]O + [c]1cccs1	355
C-Cl	O=[C]C=CC(O)c1cccs1 + [Cl]	351
C-H	O=C(Cl)C=C[C](O)c1cccs1 + [H]	300
C-O	O=C(Cl)C=C[CH]c1cccs1 + [OH]	288

**O=C1CC(C(=O)O)CN1**

bond	radicals formed	bond dissociation enthalpy (kJ/mol)
O-H	[O]C(=O)C1CNC(=O)C1 + [H]	460
C-O	O=[C]C1CNC(=O)C1 + [OH]	460
N-H	O=C1CC(C(=O)O)C[N]1 + [H]	452
C-H	O=C1[CH]C(C(=O)O)CN1 + [H]	403
C-H	O=C1CC(C(=O)O)[CH]N1 + [H]	388
C-H	O=C1C[C](C(=O)O)CN1 + [H]	377
C-C	O=C1C[CH]CN1 + O=[C]O	374